Electron affinities of radicals, computed (isolated molecules, 298.15 K, from a machine-learned potential, ±0.03 eV):

radical: anion | electron affinity (eV)
[NH]C(O)(Cc1ccc(N)cc1)C1CCC1: [NH-]C(O)(Cc1ccc(N)cc1)C1CCC1 | 1.611
CO[CH]C(=O)CCC=O: CO[CH-]C(=O)CCC=O | 1.739
[NH]c1ccc(CC(N)(O)C2CCC2)cc1: [NH-]c1ccc(CC(N)(O)C2CCC2)cc1 | 1.839
CC(C)(C)N1CC[C](S(C)(=O)=O)CC1: CC(C)(C)N1CC[C-](S(C)(=O)=O)CC1 | 1.842
[CH2]S(=O)(=O)C1CCN(C(C)(C)C)CC1: [CH2-]S(=O)(=O)C1CCN(C(C)(C)C)CC1 | 2.268
COCC(=O)[CH]CC=O: COCC(=O)[CH-]CC=O | 2.310
COCC(=O)C[CH]C=O: COCC(=O)C[CH-]C=O | 2.356
Nc1ccc(CC(N)([O])C2CCC2)cc1: Nc1ccc(CC(N)([O-])C2CCC2)cc1 | 2.356